## Deprotonation enthalpies, computed (isolated molecules, 298.15 K, ±0.02 eV)

### CC(CO)CBr

| ion formed | atom | deprotonation enthalpy (eV) |
| --- | --- | --- |
| CC(C[O-])CBr | O | 15.917 |

### CC(CO)CC(C)(C)C

| ion formed | atom | deprotonation enthalpy (eV) |
| --- | --- | --- |
| CC(C[O-])CC(C)(C)C | O | 16.107 |

### CC(CO)CC(N)=O

| ion formed | atom | deprotonation enthalpy (eV) |
| --- | --- | --- |
| CC(CO)CC([NH-])=O | N | 15.177 |
| CC([CH-]C(N)=O)CO | C | 15.783 |

### CC(CO)CC1CC1

| ion formed | atom | deprotonation enthalpy (eV) |
| --- | --- | --- |
| CC(C[O-])CC1CC1 | O | 16.160 |